**Computed vibrations (gas phase, harmonic)**

OCc1c[nH]c(C2CC2)n1, C7H10N2O

Harmonic vibrations (cm^-1): 28, 57, 114, 146, 200, 298, 375, 397, 416, 462, 522, 614, 666, 724, 746, 779, 802, 828, 918, 923, 986, 1009, 1013, 1063, 1069, 1091, 1103, 1121, 1125, 1196, 1212, 1224, 1237, 1294, 1351, 1363, 1422, 1438, 1464, 1481, 1515, 1522, 1596, 1627, 3015, 3106, 3151, 3154, 3175, 3244, 3257, 3282, 3675, 3805
Zero-point energy: 104.9 kcal/mol
Entropy at 298.15 K (vibrations below 60 cm^-1 counted as 60): 403.0 J/(mol K)
Rotational constants (GHz): 2.550, 0.863, 0.696

CC(=O)O[C@@H]1CCC[C@H](c2ccccc2)N1, C13H17NO2

Harmonic vibrations (cm^-1): 27, 48, 53, 75, 98, 108, 117, 209, 228, 273, 281, 305, 318, 370, 411, 457, 504, 518, 545, 575, 611, 628, 638, 682, 712, 771, 820, 858, 862, 876, 890, 921, 928, 952, 966, 990, 998, 1006, 1018, 1028, 1049, 1072, 1074, 1088, 1094, 1126, 1152, 1169, 1173, 1195, 1204, 1235, 1239, 1288, 1294, 1310, 1340, 1346, 1350, 1367, 1376, 1386, 1406, 1416, 1424, 1480, 1481, 1488, 1488, 1491, 1502, 1510, 1532, 1633, 1654, 1790, 2930, 2985, 3025, 3040, 3052, 3066, 3087, 3094, 3108, 3143, 3169, 3180, 3181, 3190, 3199, 3207, 3504
Zero-point energy: 177.4 kcal/mol
Entropy at 298.15 K (vibrations below 60 cm^-1 counted as 60): 510.5 J/(mol K)
Rotational constants (GHz): 0.877, 0.299, 0.251

CCc1cc(F)cc(F)c1COCCCO, C12H16F2O2

Harmonic vibrations (cm^-1): 22, 37, 42, 62, 91, 118, 129, 181, 187, 221, 235, 273, 302, 319, 329, 353, 372, 383, 434, 504, 520, 523, 542, 555, 583, 616, 634, 727, 787, 818, 823, 858, 883, 911, 918, 922, 965, 998, 1030, 1050, 1070, 1109, 1112, 1121, 1130, 1146, 1151, 1205, 1231, 1235, 1248, 1292, 1303, 1310, 1334, 1362, 1380, 1382, 1398, 1406, 1419, 1436, 1460, 1472, 1474, 1491, 1510, 1511, 1517, 1517, 1520, 1528, 1645, 1672, 2986, 2992, 3030, 3036, 3042, 3048, 3055, 3078, 3094, 3096, 3117, 3118, 3125, 3227, 3235, 3784
Zero-point energy: 166.4 kcal/mol
Entropy at 298.15 K (vibrations below 60 cm^-1 counted as 60): 535.2 J/(mol K)
Rotational constants (GHz): 0.771, 0.294, 0.240

Nc1cccc2cc[nH]c12, C8H8N2

Harmonic vibrations (cm^-1): 181, 196, 237, 258, 286, 401, 473, 509, 541, 578, 604, 629, 678, 730, 743, 766, 812, 863, 870, 880, 909, 964, 1033, 1070, 1087, 1122, 1155, 1195, 1244, 1292, 1323, 1386, 1392, 1453, 1479, 1532, 1566, 1634, 1665, 1677, 3170, 3189, 3205, 3250, 3269, 3521, 3619, 3683
Zero-point energy: 91.9 kcal/mol
Entropy at 298.15 K (vibrations below 60 cm^-1 counted as 60): 359.4 J/(mol K)
Rotational constants (GHz): 2.198, 1.532, 0.905

O=C[C@@H]1C[C@@H]1/C=C\CF, C7H9FO

Harmonic vibrations (cm^-1): 28, 59, 124, 165, 174, 232, 286, 315, 415, 482, 687, 706, 741, 789, 846, 881, 893, 932, 1003, 1011, 1042, 1049, 1076, 1089, 1115, 1137, 1177, 1224, 1284, 1296, 1349, 1407, 1429, 1432, 1466, 1490, 1508, 1727, 1757, 2944, 3040, 3082, 3146, 3148, 3180, 3186, 3238, 3249
Zero-point energy: 91.5 kcal/mol
Entropy at 298.15 K (vibrations below 60 cm^-1 counted as 60): 399.5 J/(mol K)
Rotational constants (GHz): 3.234, 0.886, 0.792

O=C[C@@H]1C[C@H]1/C=C/CF, C7H9FO

Harmonic vibrations (cm^-1): 56, 79, 85, 150, 199, 208, 234, 298, 374, 515, 656, 697, 774, 810, 832, 892, 945, 955, 995, 1043, 1048, 1051, 1080, 1102, 1115, 1132, 1151, 1231, 1276, 1303, 1331, 1346, 1418, 1423, 1441, 1495, 1510, 1731, 1757, 2948, 3042, 3084, 3151, 3157, 3160, 3177, 3192, 3249
Zero-point energy: 91.3 kcal/mol
Entropy at 298.15 K (vibrations below 60 cm^-1 counted as 60): 403.7 J/(mol K)
Rotational constants (GHz): 5.245, 0.619, 0.588